**Computed isomers (gas phase, 298.15 K)**

C9H13O2P (±0.01 eV)

isomer,ΔH relative to the lowest isomer listed (eV)
C#CC/C(O)=C/C(=O)CP(C)C,0.000
C#CC/C(O)=C\C(=O)CP(C)C,0.391

C12H15BrO (±0.01 eV)

isomer,ΔH relative to the lowest isomer listed (eV)
Cc1ccc(CC[C@H](Br)[C@@H]2CO2)cc1,0.037
Cc1ccc(CC[C@H](Br)[C@H]2CO2)cc1,0.000

C11H10N2O (±0.03 eV)

isomer,ΔH relative to the lowest isomer listed (eV)
CC(=O)Nc1cccc(/C=C/C#N)c1,0.254
C=CCC(=O)Nc1cccc(C#N)c1,0.483
OCc1ncccc1-c1ccncc1,0.463
Nc1ccc(-c2ccc(C=O)[nH]2)cc1,0.000
C=Cc1cccc(NC(=O)CC#N)c1,0.440
N#CC/C=C/c1cccc(C(N)=O)c1,0.181
CC(=O)c1ccc(-c2ccncc2)[nH]1,0.040
CC(=O)N/C=C/c1cccc(C#N)c1,0.202

C4H9BF2 (±0.014 eV)

isomer,ΔH relative to the lowest isomer listed (eV)
CCBCC(F)F,0.616
CB(C)CC(F)F,0.000

C18H28N2O3S (±0.015 eV)

isomer,ΔH relative to the lowest isomer listed (eV)
CN(c1ccccc1)[C@H]1CCCCC[C@@H]2CCCO[C@]21S(N)(=O)=O,0.000
CN(c1ccccc1)[C@H]1CCCCC[C@H]2CCCO[C@]21S(N)(=O)=O,0.195
CN(c1ccccc1)[C@H]1CCCCC[C@@H]2CCCO[C@@]21S(N)(=O)=O,0.134
CN(c1ccccc1)[C@H]1CCCCC[C@H]2CCCO[C@@]21S(N)(=O)=O,0.119

C8H12S (±0.008 eV)

isomer,ΔH relative to the lowest isomer listed (eV)
C=CC/C=C\C(=C)SC,0.072
C=CC/C=C/C(=C)SC,0.000